Enthalpies of isomers of C11H20F2N2OS (computed, isolated molecules, 298.15 K, ±0.3 kcal/mol)

| isomer | enthalpy above the lowest of these (kcal/mol) |
| --- | --- |
| CCO[C@H]1N[C@@H]2CCSCC[C@H]2[C@H](C(F)F)N1 | 0.0 |
| CCO[C@H]1N[C@H]2CCSCC[C@H]2[C@@H](C(F)F)N1 | 1.2 |
| CCO[C@H]1N[C@H]2CCSCC[C@@H]2[C@@H](C(F)F)N1 | 2.5 |
| CCO[C@H]1N[C@@H](C(F)F)[C@@H]2CCSCC[C@@H]2N1 | 2.3 |